# Geometry and vibrations, calculated (gas phase, Å, at the energy minimum)

## CC(=O)Cc1ccc(C(=O)O)cc1, C10H10O3

23
CC(=O)Cc1ccc(C(=O)O)cc1
C -0.403 -0.653 1.044
C -0.487 -2.999 -1.920
H -1.624 -4.458 -2.112
O -0.943 2.395 2.565
C 0.965 1.392 1.549
C 0.882 -1.018 -1.395
H 1.851 1.895 1.160
H -1.334 3.791 0.489
C -0.391 3.261 0.412
O -1.473 -3.784 -1.438
C 1.244 0.036 -0.569
H 1.368 -1.176 -2.346
H 2.030 0.714 -0.875
C -0.770 -1.710 0.223
C -0.200 2.368 1.609
C 0.608 0.229 0.657
H 0.430 3.978 0.366
H -1.551 -2.391 0.526
C -0.127 -1.893 -1.001
O 0.029 -3.198 -2.991
H -0.360 2.673 -0.506
H -0.905 -0.503 1.990
H 1.162 1.051 2.564

Vibrational wavenumbers, cm⁻¹: 28, 40, 58, 66, 120, 134, 182, 278, 309, 353, 386, 413, 480, 497, 516, 564, 599, 635, 644, 714, 742, 777, 814, 838, 863, 876, 898, 989, 1002, 1024, 1040, 1047, 1112, 1128, 1162, 1196, 1219, 1226, 1262, 1302, 1337, 1346, 1392, 1396, 1448, 1471, 1481, 1487, 1550, 1622, 1660, 1774, 1798, 3043, 3060, 3113, 3124, 3167, 3179, 3185, 3212, 3221, 3780
Zero-point energy: 113.5 kcal/mol
Entropy at 298.15 K (vibrations below 60 cm^-1 counted as 60): 465.0 J/(mol K)
Rotational constants (GHz): 2.081, 0.372, 0.346

## O=COCCO, C3H6O3

12
O=COCCO
O 0.490 -0.778 -1.062
H 0.182 0.327 1.687
C -0.726 -0.127 -0.614
H 0.386 1.677 -0.337
H -1.353 1.833 -0.090
O 1.095 -1.258 1.060
O -0.390 1.081 1.501
C -0.493 1.191 0.102
H 2.095 -1.848 -0.603
H -1.270 0.034 -1.540
C 1.263 -1.321 -0.132
H -1.278 -0.812 0.027

Vibrational wavenumbers, cm⁻¹: 62, 189, 236, 292, 390, 502, 539, 769, 804, 944, 1022, 1054, 1104, 1134, 1235, 1255, 1312, 1392, 1405, 1412, 1470, 1488, 1507, 1768, 3008, 3078, 3093, 3094, 3151, 3759
Zero-point energy: 60.7 kcal/mol
Entropy at 298.15 K (vibrations below 60 cm^-1 counted as 60): 330.9 J/(mol K)
Rotational constants (GHz): 5.717, 3.146, 2.211

## C=C(O)c1nnc(N(CC2CCNCC2)C[C@@H](O)SC)c(N)c1F, C15H24FN5O2S

48
C=C(O)c1nnc(N(CC2CCNCC2)C[C@@H](O)SC)c(N)c1F
H 1.099 -4.806 -2.851
H -1.057 -2.565 0.822
H 1.274 -6.252 -1.843
C 0.255 0.731 -1.892
H -1.037 1.124 6.106
C -0.958 -2.156 -0.181
H 2.334 3.677 -3.172
C -1.547 1.267 3.378
H 2.258 -4.817 -1.494
N 0.458 -1.637 2.389
C -0.972 0.017 -1.339
H -2.039 2.633 6.529
C -0.078 1.405 -3.220
N -0.688 -0.722 -0.102
O -2.761 3.158 4.128
H -1.892 -2.350 -0.715
H 0.051 2.486 -0.668
H 0.185 -2.611 -1.964
C -0.986 -0.093 1.114
F -0.153 -0.243 4.599
C -0.382 -0.562 2.316
C -1.975 2.123 4.506
C 0.196 -2.856 -0.897
O 1.445 -2.460 -0.341
N 1.579 3.126 -2.789
H -0.888 2.122 -3.065
H 0.976 -1.732 3.244
C 1.134 2.143 -3.767
H 2.383 3.254 -0.875
H -2.862 3.079 3.165
H 1.493 -1.505 -0.479
H 0.879 2.661 -4.691
C -1.658 1.942 5.793
C -0.716 0.152 3.446
H -1.774 0.734 -1.166
H -0.422 0.663 -3.946
N -2.027 1.656 2.198
H 1.145 1.280 0.006
S -0.008 -4.624 -0.719
H -1.326 -0.705 -2.077
H 0.923 -1.953 1.550
N -1.757 0.981 1.088
C 0.828 1.762 -0.922
H 1.921 1.408 -4.001
H 2.821 1.763 -1.722
C 2.007 2.488 -1.551
C 1.291 -5.166 -1.843
H 1.033 -0.022 -2.088

Vibrational wavenumbers, cm⁻¹: 15, 28, 33, 38, 50, 62, 69, 101, 112, 119, 126, 147, 157, 181, 208, 218, 223, 257, 276, 290, 302, 319, 327, 351, 369, 383, 390, 409, 423, 441, 460, 469, 480, 508, 513, 529, 555, 573, 582, 614, 622, 650, 678, 687, 716, 735, 740, 750, 793, 795, 809, 820, 830, 845, 895, 901, 912, 927, 946, 975, 982, 988, 994, 1006, 1016, 1053, 1069, 1085, 1114, 1122, 1138, 1154, 1168, 1175, 1185, 1200, 1211, 1233, 1236, 1260, 1277, 1302, 1305, 1307, 1320, 1327, 1333, 1343, 1355, 1358, 1361, 1385, 1390, 1393, 1404, 1412, 1416, 1431, 1450, 1474, 1475, 1475, 1488, 1490, 1494, 1498, 1505, 1508, 1513, 1522, 1577, 1642, 1682, 1712, 2919, 2925, 2956, 3014, 3027, 3030, 3032, 3044, 3052, 3077, 3083, 3085, 3088, 3105, 3121, 3143, 3159, 3192, 3309, 3505, 3540, 3615, 3673, 3733
Zero-point energy: 250.9 kcal/mol
Entropy at 298.15 K (vibrations below 60 cm^-1 counted as 60): 687.8 J/(mol K)
Rotational constants (GHz): 0.235, 0.150, 0.102

## C#CC/C=C\C(=O)CCC=C, C10H12O

23
C#CC/C=C\C(=O)CCC=C
H -1.737 2.916 3.467
C -0.591 -0.260 -0.104
H 4.446 -2.868 -3.716
C 3.625 -2.380 -3.253
H -2.827 1.503 1.866
H -0.033 2.423 0.968
H -2.422 -0.663 0.856
H 1.884 -0.203 -1.650
O -0.307 0.607 -0.911
C -0.885 2.332 1.630
C 1.565 -1.146 -2.094
C -0.895 2.985 2.791
C -1.560 -0.012 1.032
H 1.255 -3.040 -1.007
H -1.101 -0.367 1.958
H -0.067 3.612 3.091
H -2.354 1.785 0.191
C -1.996 1.442 1.163
H 0.825 -0.864 -2.846
C 0.915 -2.013 -1.049
H -0.406 -2.349 0.533
C -0.028 -1.627 -0.179
C 2.696 -1.813 -2.736

Vibrational wavenumbers, cm⁻¹: 9, 48, 66, 84, 99, 128, 176, 249, 272, 316, 322, 349, 422, 461, 552, 564, 644, 658, 670, 690, 707, 834, 864, 923, 927, 936, 988, 1008, 1015, 1029, 1041, 1054, 1088, 1171, 1203, 1228, 1250, 1277, 1314, 1315, 1362, 1385, 1438, 1447, 1456, 1458, 1484, 1666, 1692, 1743, 2180, 3023, 3046, 3056, 3066, 3092, 3096, 3141, 3164, 3170, 3183, 3234, 3464
Zero-point energy: 118.6 kcal/mol
Entropy at 298.15 K (vibrations below 60 cm^-1 counted as 60): 463.9 J/(mol K)
Rotational constants (GHz): 2.964, 0.400, 0.376

## C=C[C@@H]1[C@@H](C#N)SC[C@@]2(O)CCC[C@@H]12, C11H15NOS

29
C=C[C@@H]1[C@@H](C#N)SC[C@@]2(O)CCC[C@@H]12
H 1.113 0.746 -0.592
S 0.577 -2.214 -1.655
H 1.989 -1.238 0.032
C 1.307 -0.007 -3.040
C 0.113 2.921 -1.601
C 0.109 0.502 -0.951
C -0.898 0.903 1.356
H 1.434 -2.866 0.437
H -1.258 -2.684 0.178
H 1.161 3.016 -1.348
H -1.576 1.687 -1.730
H -1.666 -0.421 -0.191
H -0.686 -0.498 -2.699
C 0.252 -0.479 -2.142
H 1.332 -0.357 2.194
C -0.527 1.763 -1.457
C -0.030 -1.350 0.857
C -0.696 -0.102 0.201
H -0.114 1.663 1.307
H -0.389 3.797 -1.984
O -1.000 -2.371 1.053
H -1.641 -0.472 2.857
C 0.379 -0.889 2.252
H -1.851 1.424 1.293
C -0.731 0.084 2.635
H 0.493 -1.738 2.922
N 2.160 0.382 -3.719
H -0.485 0.699 3.498
C 1.125 -1.901 0.037

Vibrational wavenumbers, cm⁻¹: 32, 66, 75, 121, 152, 190, 225, 240, 254, 303, 335, 347, 363, 384, 410, 448, 489, 499, 516, 555, 582, 640, 662, 756, 787, 805, 867, 886, 891, 922, 938, 951, 958, 994, 1002, 1015, 1040, 1048, 1070, 1091, 1129, 1137, 1161, 1180, 1197, 1234, 1247, 1260, 1272, 1276, 1292, 1321, 1323, 1329, 1340, 1353, 1358, 1383, 1404, 1461, 1467, 1482, 1494, 1510, 1692, 2286, 3029, 3035, 3037, 3045, 3066, 3066, 3070, 3107, 3116, 3122, 3126, 3134, 3149, 3241, 3764
Zero-point energy: 152.4 kcal/mol
Entropy at 298.15 K (vibrations below 60 cm^-1 counted as 60): 477.4 J/(mol K)
Rotational constants (GHz): 0.886, 0.563, 0.389

## C=C[C@@H]1[C@H](C#N)SC[C@@]2(O)CCC[C@H]12, C11H15NOS

29
C=C[C@@H]1[C@H](C#N)SC[C@@]2(O)CCC[C@H]12
C -0.832 -0.341 -1.014
H 2.514 -0.198 -0.950
C 1.536 -0.676 -0.896
H 1.459 -1.558 3.443
H 0.577 1.230 -1.028
H 1.680 -0.843 -3.083
C -2.022 0.596 -0.911
C 0.425 -0.398 2.024
C -0.399 -0.690 -2.431
N -0.845 2.578 3.689
C 0.449 0.301 -0.457
H -0.612 2.556 0.570
H -0.513 -0.911 2.203
O -1.125 -1.579 -0.382
H 1.603 -1.491 -0.179
C -0.750 1.694 1.228
H -1.546 -1.381 0.461
H 1.343 1.300 1.197
C 0.432 0.718 1.020
H 2.451 -0.257 2.586
H -2.923 0.125 -1.305
C 1.501 -0.757 2.720
C -0.811 2.190 2.600
S -2.379 0.973 0.826
H -1.069 -1.427 -2.868
H -1.841 1.525 -1.455
H -0.428 0.209 -3.048
H 1.076 -2.287 -2.291
C 1.050 -1.200 -2.270

Vibrational wavenumbers, cm⁻¹: 42, 65, 84, 111, 134, 167, 198, 233, 240, 281, 321, 342, 362, 371, 407, 435, 467, 486, 566, 610, 645, 691, 721, 744, 751, 767, 785, 879, 891, 907, 924, 946, 960, 1016, 1021, 1025, 1044, 1048, 1080, 1093, 1106, 1133, 1143, 1194, 1227, 1240, 1253, 1261, 1272, 1283, 1310, 1312, 1326, 1328, 1334, 1348, 1365, 1399, 1404, 1460, 1469, 1486, 1495, 1518, 1691, 2292, 2982, 3022, 3045, 3050, 3054, 3066, 3077, 3108, 3116, 3119, 3132, 3144, 3165, 3240, 3768
Zero-point energy: 152.4 kcal/mol
Entropy at 298.15 K (vibrations below 60 cm^-1 counted as 60): 480.8 J/(mol K)
Rotational constants (GHz): 0.996, 0.536, 0.414